# Proton affinities, computed (gas phase, 298.15 K, ±0.02 eV)

## [N-]=[N+]=NC(=O)c1cccc(CCO)c1

| ion formed | atom | proton affinity (eV) |
| --- | --- | --- |
| [N-]=[N+]=NC(=[OH+])c1cccc(CCO)c1 | O | 8.876 |
| [N-]=[N+]=NC(=O)c1cccc(CC[OH2+])c1 | O | 8.308 |

## COCc1ccnc(C2CCC2)n1

| ion formed | atom | proton affinity (eV) |
| --- | --- | --- |
| COCc1ccnc(C2CCC2)[nH+]1 | N | 9.919 |
| COCc1cc[nH+]c(C2CCC2)n1 | N | 9.818 |

## CCC(C)(C)SC

| ion formed | atom | proton affinity (eV) |
| --- | --- | --- |
| CCC(C)(C)[SH+]C | S | 9.001 |

## COC(C)(F)OC

| ion formed | atom | proton affinity (eV) |
| --- | --- | --- |
| COC(C)(F)[OH+]C | O | 8.217 |